**Deprotonation enthalpies of C=CC=CC=CCCO (calculated, gas phase, 298.15 K, ±2 kJ/mol)**

ion formed: atom, deprotonation enthalpy (kJ/mol)
C=CC=CC=CCC[O-]: O, 1549